**Reaction enthalpies from bond strengths, computed (isolated molecules, 298.15 K, bond dissociation enthalpies in kJ/mol, ±3 kJ/mol)**

CCc1cccc(Cc2ccccc2)c1SC + hydrogen ([H][H]) -> CCc1ccccc1SC + toluene (Cc1ccccc1)
Broken: C-C in CCc1cccc(Cc2ccccc2)c1SC 387, H-H in hydrogen ([H][H]) 435
Formed: C-H in CCc1ccccc1SC 473, C-H in toluene (Cc1ccccc1) 375
ΔH = 822 - 848 = -26 kJ/mol